# Conformers, computed (gas phase, atoms numbered as in the SMILES, hydrogens last, machine-learned potential, ±0.1 kcal/mol)

## N#Cc1ccc2ccc(O)nc2c1

conformer: shape; energy above the lowest (kcal/mol)
1: C8-C9-O10-H18 -180°; 0.00
2: C8-C9-O10-H18 0°; 5.51

## N#Cc1ccc2ccc(S)cc2n1

1: C8-C9-S10-H18 -180°; 0.00
2: C8-C9-S10-H18 -1°; 0.39

## N#Cc1ccc2ccc(S)nc2c1

1: C8-C9-S10-H18 -179°; 0.00
2: C8-C9-S10-H18 -1°; 1.15

## NC(=O)c1ccc2ccc(Br)nc2c1

conformer: shape | energy above the lowest (kcal/mol)
1: H15-N1-C2-O3 -8°; N1-C2-C4-C5 -163° | 0.00
2: H15-N1-C2-O3 10°; N1-C2-C4-C5 -22° | 1.28

## NC(=O)c1ccc2ccc(C3CC3)nc2c1

1: H17-N1-C2-O3 161°; N1-C2-C4-C5 161°; C9-C10-C11-C12 145° | 0.00
2: H17-N1-C2-O3 -10°; N1-C2-C4-C5 20°; C9-C10-C11-C12 -146° | 1.04
3: H17-N1-C2-O3 -8°; N1-C2-C4-C5 -163°; C9-C10-C11-C12 -34° | 1.43
4: H17-N1-C2-O3 -159°; N1-C2-C4-C5 21°; C9-C10-C11-C12 35° | 2.61
5: H17-N1-C2-O3 9°; N1-C2-C4-C5 162°; C9-C10-C11-C12 115° | 3.86

## NC(=O)c1ccc2ccc(C=O)nc2c1

1: H16-N1-C2-O3 -8°; N1-C2-C4-C5 -161°; C9-C10-C11-O12 1° | 0.00
2: H16-N1-C2-O3 -10°; N1-C2-C4-C5 21°; C9-C10-C11-O12 0° | 1.16
3: H16-N1-C2-O3 -7°; N1-C2-C4-C5 -163°; C9-C10-C11-O12 178° | 4.83
4: H16-N1-C2-O3 -159°; N1-C2-C4-C5 23°; C9-C10-C11-O12 -178° | 6.55